Reaction energies (computed, isolated molecules, 298.15 K, ±0.03 eV)

reaction,type,heat of reaction (eV),ΔG (eV),log10 K
O=[N+]([O-])c1cccnc1F + 3 [H][H] → Nc1cccnc1F + 2 O,reduction of the nitro group with hydrogen,-5.120,-4.972,84.0
O=[N+]([O-])c1cccnc1F + O[N+](=O)[O-] → O=[N+]([O-])c1cnc(F)c([N+](=O)[O-])c1 + O,nitration of the aromatic ring with nitric acid,-1.057,-1.000,16.9
O=[N+]([O-])c1ncccc1Br + ClCl → O=[N+]([O-])c1nc(Cl)ccc1Br + Cl,chlorination of the aromatic ring,-1.238,-1.217,20.6
O=[N+]([O-])c1ncccc1Br + ClCl → O=[N+]([O-])c1nccc(Cl)c1Br + Cl,chlorination of the aromatic ring,-1.151,-1.126,19.0
O=[N+]([O-])c1ncccc1C(F)(F)F + O[N+](=O)[O-] → O=[N+]([O-])c1ccc(C(F)(F)F)c([N+](=O)[O-])n1 + O,nitration of the aromatic ring with nitric acid,-1.031,-0.973,16.4
O=[N+]([O-])c1ncccc1C(F)(F)F + 3 [H][H] → Nc1ncccc1C(F)(F)F + 2 O,reduction of the nitro group with hydrogen,-5.438,-5.286,89.4
O=[N+]([O-])c1ncccc1F + O[N+](=O)[O-] → O=[N+]([O-])c1ccnc([N+](=O)[O-])c1F + O,nitration of the aromatic ring with nitric acid,-0.798,-0.744,12.6
O=[N+]([O-])c1ncccc1F + 3 [H][H] → Nc1ncccc1F + 2 O,reduction of the nitro group with hydrogen,-5.359,-5.203,88.0
O=[N+]([O-])c1ncccc1O + O[N+](=O)[O-] → O=[N+]([O-])c1ccc(O)c([N+](=O)[O-])n1 + O,nitration of the aromatic ring with nitric acid,-1.133,-1.074,18.2
O=[N+]([O-])c1ncccc1O + ClCl → O=[N+]([O-])c1nccc(Cl)c1O + Cl,chlorination of the aromatic ring,-1.139,-1.114,18.8
OCc1cccnc1C(F)(F)F → O=Cc1cccnc1C(F)(F)F + [H][H],loss of hydrogen from the alcohol,0.744,0.363,-6.1
OCc1cccnc1C(F)(F)F + ClCl → OCc1c(Cl)ccnc1C(F)(F)F + Cl,chlorination of the aromatic ring,-1.178,-1.149,19.4
OCc1cccnc1Cl → O=Cc1cccnc1Cl + [H][H],loss of hydrogen from the alcohol,0.744,0.369,-6.2
OCc1cccnc1Cl + C → CO + Cc1cccnc1Cl,exchange of groups with methane,0.186,0.099,-1.7
OCc1cccnc1O + C → CO + Cc1cccnc1O,exchange of groups with methane,0.183,0.099,-1.7
OCc1cccnc1O + ClCl → OCc1c(Cl)ccnc1O + Cl,chlorination of the aromatic ring,-1.257,-1.214,20.5